Conformers (computed, gas phase, atoms numbered as in the SMILES, hydrogens last, machine-learned potential, ±0.4 kJ/mol)

COCOC(=O)/C=C/C(N)=O

conformer: shape | ΔE (kJ/mol)
1: C1-O2-C3-O4 69°; O2-C3-O4-C5 86°; C3-O4-C5-O6 4°; O4-C5-C7-C8 180°; C7-C8-C9-N10 -180° | 0.00
2: C1-O2-C3-O4 71°; O2-C3-O4-C5 179°; C3-O4-C5-O6 0°; O4-C5-C7-C8 -180°; C7-C8-C9-N10 179° | 1.50
3: C1-O2-C3-O4 73°; O2-C3-O4-C5 -177°; C3-O4-C5-O6 0°; O4-C5-C7-C8 4°; C7-C8-C9-N10 -179° | 4.87
4: C1-O2-C3-O4 -72°; O2-C3-O4-C5 180°; C3-O4-C5-O6 -1°; O4-C5-C7-C8 178°; C7-C8-C9-N10 -29° | 8.73

COCOC(=O)/C=C\C(N)=O

1: C1-O2-C3-O4 70°; O2-C3-O4-C5 84°; C3-O4-C5-O6 3°; O4-C5-C7-C8 -176°; C7-C8-C9-N10 -5°; hydrogen bond N10-H···O6 1.81 Å | 0.00
2: C1-O2-C3-O4 -72°; O2-C3-O4-C5 -179°; C3-O4-C5-O6 0°; O4-C5-C7-C8 180°; C7-C8-C9-N10 1°; hydrogen bond N10-H···O6 1.81 Å | 1.46
3: C1-O2-C3-O4 -70°; O2-C3-O4-C5 -177°; C3-O4-C5-O6 0°; O4-C5-C7-C8 174°; C7-C8-C9-N10 9°; hydrogen bond N10-H···O6 1.81 Å | 1.46

COCOC(=O)/C=C/CC(=O)O

1: C1-O2-C3-O4 -75°; O2-C3-O4-C5 101°; C3-O4-C5-O6 -1°; O4-C5-C7-C8 -1°; C7-C8-C9-C10 129° | 0.00
2: C1-O2-C3-O4 -70°; O2-C3-O4-C5 -179°; C3-O4-C5-O6 1°; O4-C5-C7-C8 0°; C7-C8-C9-C10 -130° | 1.30
3: C1-O2-C3-O4 -71°; O2-C3-O4-C5 -175°; C3-O4-C5-O6 0°; O4-C5-C7-C8 179°; C7-C8-C9-C10 130° | 1.51
4: C1-O2-C3-O4 -71°; O2-C3-O4-C5 -177°; C3-O4-C5-O6 0°; O4-C5-C7-C8 -176°; C7-C8-C9-C10 -129° | 1.77
5: C1-O2-C3-O4 -71°; O2-C3-O4-C5 177°; C3-O4-C5-O6 0°; O4-C5-C7-C8 -4°; C7-C8-C9-C10 132° | 2.69

COCOC(=O)/C=C/CCO

1: C1-O2-C3-O4 -70°; O2-C3-O4-C5 -176°; C3-O4-C5-O6 0°; O4-C5-C7-C8 -177°; C7-C8-C9-C10 108° | 0.00
2: C1-O2-C3-O4 -75°; O2-C3-O4-C5 102°; C3-O4-C5-O6 -1°; O4-C5-C7-C8 -179°; C7-C8-C9-C10 120° | 1.87
3: C1-O2-C3-O4 -70°; O2-C3-O4-C5 -179°; C3-O4-C5-O6 0°; O4-C5-C7-C8 -1°; C7-C8-C9-C10 124° | 4.49
4: C1-O2-C3-O4 -71°; O2-C3-O4-C5 180°; C3-O4-C5-O6 0°; O4-C5-C7-C8 -180°; C7-C8-C9-C10 117° | 5.12
5: C1-O2-C3-O4 71°; O2-C3-O4-C5 -180°; C3-O4-C5-O6 0°; O4-C5-C7-C8 180°; C7-C8-C9-C10 -5° | 6.30